Reaction enthalpies from bond strengths, calculated (gas phase, 298.15 K, bond dissociation enthalpies in kJ/mol, machine-learned potential, ±1.9 kJ/mol)

O=CC=CC(O)CF + Cl (hydrogen chloride) -> O=CC=CCl + OCCF: ΔH 46 kJ/mol
  broken: C-C in O=CC=CC(O)CF 412, Cl-H in Cl (hydrogen chloride) 431
  formed: C-Cl in O=CC=CCl 398, C-H in OCCF 399

O=CC=CC(O)Cl + [H][H] (hydrogen) -> O=CC=CCO + Cl (hydrogen chloride): ΔH -51 kJ/mol
  broken: C-Cl in O=CC=CC(O)Cl 228, H-H in [H][H] (hydrogen) 435
  formed: C-H in O=CC=CCO 283, Cl-H in Cl (hydrogen chloride) 431